One bond to hydrogen stretched or pressed: calculated positions (pm) and forces (nN, ±0.014); atoms in the order of the SMILES, hydrogens last

molecule      bond    relaxed length (pm)  length (pm)  force on H, away from its neighbour (nN)  energy above the relaxed shape (zJ)
COOC(=O)CC=O  C6–H12  109.4                142.1        -7.082                                    157

COOC(=O)CC=O

atom x y z Fx Fy Fz
C1 212.1 -133.5 75.3 -0.014 -0.011 0.006
O2 192.3 3.8 106.0 -0.046 -0.014 -0.018
O3 49.8 25.3 108.5 -0.048 0.001 0.026
C4 5.0 64.8 -13.8 -0.082 0.595 -0.010
O5 70.5 70.0 -113.5 0.034 -0.097 -0.043
C6 -141.2 99.6 -2.8 -0.326 5.675 -0.372
C7 -218.8 45.0 -120.6 0.118 0.597 -0.056
O8 -329.3 -1.7 -109.4 -0.054 -0.087 0.097
H9 177.9 -156.0 -25.5 -0.002 0.000 0.009
H10 319.8 -146.2 81.6 0.026 -0.008 -0.002
H11 162.6 -196.7 148.8 0.007 0.014 -0.020
H12 -149.2 241.4 -8.3 0.431 -7.064 0.258
H13 -185.3 65.8 90.5 -0.066 0.432 0.076
H14 -168.1 51.4 -218.0 0.026 -0.033 0.046